# Geometry (computed, gas phase, Å, at the energy minimum)

23
C8H9BO5
H -0.6846 0.3775 0.8760
C 0.1323 -0.3219 0.7460
H 0.6726 -2.2569 0.0388
B 0.7154 2.4331 2.2129
C -0.6076 -1.3356 -1.3702
C 1.7205 1.2183 1.8638
C -1.7970 -1.3663 -2.0171
H 0.4783 -0.4241 -4.2084
O 1.2808 3.4977 2.8187
C -0.1858 -0.7358 -3.4244
H 2.2228 3.3170 2.9351
C -0.2057 -1.6028 0.0404
H -2.7409 -1.6413 -1.5841
H -2.2136 -0.8859 -4.1824
O 2.8869 1.4025 2.2131
O -0.6098 2.3989 1.9307
O -1.3150 -2.2393 0.6542
H 2.1824 -0.7364 1.0511
O 0.3908 -0.9520 -2.2095
C -1.5172 -0.9740 -3.3680
C 1.3636 -0.0380 1.1895
H -1.0548 3.2042 2.2067
H -1.1144 -2.3389 1.5874
SMILES: O=C(/C=C/[C@@H](O)c1ccco1)B(O)O